## Effects of one substituent, calculated (gas phase, 298.15 K, from a machine-learned potential, ±2 kJ/mol)

### Bond dissociation enthalpy

| substituent | molecule | product | bond dissociation enthalpy (kJ/mol) |
| --- | --- | --- | --- |
| carbamoyl | CCCC(CN)C(N)=O | [CH2]CC + NC[CH]C(N)=O | 352.2 |
| methyl | CCCC(C)CN | [CH2]CC + C[CH]CN | 365.8 |
| hydroxy | CCCC(O)CN | [CH2]CC + NC[CH]O | 358.2 |
| hydroxymethyl | CCCC(CN)CO | [CH2]CC + NC[CH]CO | 373.3 |
| 4-(trifluoromethyl)phenyl | CCCC(CN)c1ccc(C(F)(F)F)cc1 | [CH2]CC + NC[CH]c1ccc(C(F)(F)F)cc1 | 327.4 |
| H | CCCCCN | [CH2]CC + [CH2]CN | 372.2 |
| methylthio | CCCC(CN)SC | [CH2]CC + CS[CH]CN | 344.5 |
| allyl | C=CCC(CN)CCC | C=CC[CH]CN + [CH2]CC | 365.2 |

| substituent | molecule | product | bond dissociation enthalpy (kJ/mol) |
| --- | --- | --- | --- |
| trifluoromethyl | C#CCC(C)CC(F)(F)F | C#CCC(C)[CH]C(F)(F)F + [H] | 427.6 |
| phenyl | C#CCC(C)Cc1ccccc1 | C#CCC(C)[CH]c1ccccc1 + [H] | 374.8 |
| formyl | C#CCC(C)CC=O | C#CCC(C)[CH]C=O + [H] | 385.5 |
| isopropyl | C#CCC(C)CC(C)C | C#CCC(C)[CH]C(C)C + [H] | 416.1 |
| carboxy | C#CCC(C)CC(=O)O | C#CCC(C)[CH]C(=O)O + [H] | 397.8 |
| tert-butyl | C#CCC(C)CC(C)(C)C | C#CCC(C)[CH]C(C)(C)C + [H] | 410.1 |
| hydroxymethyl | C#CCC(C)CCO | C#CCC(C)[CH]CO + [H] | 417.5 |
| dimethylamino | C#CCC(C)CN(C)C | C#CCC(C)[CH]N(C)C + [H] | 386.0 |
| ethyl | C#CCC(C)CCC | C#CCC(C)[CH]CC + [H] | 415.6 |
| ethynyl | C#CCC(C)CC#C | C#C[CH]C(C)CC#C + [H] | 376.7 |
| vinyl | C#CCC(C)CC=C | C#CCC(C)[CH]C=C + [H] | 361.3 |
| nitro | C#CCC(C)C[N+](=O)[O-] | C#CCC(C)[CH][N+](=O)[O-] + [H] | 406.7 |
| cyclopropyl | C#CCC(C)CC1CC1 | C#CCC(C)[CH]C1CC1 + [H] | 408.3 |
| methoxy | C#CCC(C)COC | C#CCC(C)[CH]OC + [H] | 399.7 |
| methyl | C#CCC(C)CC | C#CCC(C)[CH]C + [H] | 414.4 |
| H | C#CCC(C)C | C#CCC([CH2])C + [H] | 426.4 |
| benzyl | C#CCC(C)CCc1ccccc1 | C#CCC(C)[CH]Cc1ccccc1 + [H] | 416.4 |
| chloro | C#CCC(C)CCl | C#CCC(C)[CH]Cl + [H] | 411.1 |
| bromo | C#CCC(C)CBr | C#CCC(C)[CH]Br + [H] | 416.2 |
| hydroxy | C#CCC(C)CO | C#CCC(C)[CH]O + [H] | 398.0 |
| acetyl | C#CCC(C)CC(C)=O | C#CCC(C)[CH]C(C)=O + [H] | 389.3 |
| acetamido | C#CCC(C)CNC(C)=O | C#CCC(C)[CH]NC(C)=O + [H] | 396.5 |
| acetoxy | C#CCC(C)COC(C)=O | C#CCC(C)[CH]OC(C)=O + [H] | 412.8 |
| fluoro | C#CCC(C)CF | C#CCC(C)[CH]F + [H] | 418.7 |
| aminomethyl | C#CCC(C)CCN | C#CCC(C)[CH]CN + [H] | 417.8 |
| methylsulfonyl | C#CCC(C)CS(C)(=O)=O | C#CCC(C)[CH]S(C)(=O)=O + [H] | 418.5 |
| carbamoyl | C#CCC(C)CC(N)=O | C#CCC(C)[CH]C(N)=O + [H] | 399.9 |
| methylthio | C#CCC(C)CSC | C#CCC(C)[CH]SC + [H] | 390.8 |
| methoxycarbonyl | C#CCC(C)CC(=O)OC | C#CCC(C)[CH]C(=O)OC + [H] | 398.1 |
| mercapto | C#CCC(C)CS | C#CCC(C)[CH]S + [H] | 398.5 |
| amino | C#CCC(C)CN | C#CCC(C)[CH]N + [H] | 387.9 |
| cyano | C#CCC(C)CC#N | C#CCC(C)[CH]C#N + [H] | 394.2 |

### Hydrolysis of the C(=O)-O bond with O

| substituent | molecule | product | reaction enthalpy (kJ/mol) |
| --- | --- | --- | --- |
| phenyl | C#CC(N)C(=O)OCc1ccccc1 | C#CC(N)C(=O)O + OCc1ccccc1 | 19.9 |
| bromo | C#CC(N)C(=O)OCBr | C#CC(N)C(=O)O + OCBr | 2.3 |
| methylthio | C#CC(N)C(=O)OCSC | C#CC(N)C(=O)O + CSCO | 11.4 |
| aminomethyl | C#CC(N)C(=O)OCCN | C#CC(N)C(=O)O + NCCO | 15.1 |
| methyl | C#CC(N)C(=O)OCC | C#CC(N)C(=O)O + CCO | 22.6 |
| cyclopropyl | C#CC(N)C(=O)OCC1CC1 | C#CC(N)C(=O)O + OCC1CC1 | 20.8 |
| fluoro | C#CC(N)C(=O)OCF | C#CC(N)C(=O)O + OCF | -1.3 |
| acetyl | C#CC(N)C(=O)OCC(C)=O | C#CC(N)C(=O)O + CC(=O)CO | 4.9 |
| methylsulfonyl | C#CC(N)C(=O)OCS(C)(=O)=O | C#CC(N)C(=O)O + CS(=O)(=O)CO | -0.2 |
| tert-butyl | C#CC(N)C(=O)OCC(C)(C)C | C#CC(N)C(=O)O + CC(C)(C)CO | 24.5 |
| mercapto | C#CC(N)C(=O)OCS | C#CC(N)C(=O)O + OCS | 14.3 |
| trifluoromethyl | C#CC(N)C(=O)OCC(F)(F)F | C#CC(N)C(=O)O + OCC(F)(F)F | 7.0 |
| vinyl | C#CC(N)C(=O)OCC=C | C#CC(N)C(=O)O + C=CCO | 18.1 |
| isopropyl | C#CC(N)C(=O)OCC(C)C | C#CC(N)C(=O)O + CC(C)CO | 24.8 |
| chloro | C#CC(N)C(=O)OCCl | C#CC(N)C(=O)O + OCCl | 2.4 |
| methoxy | C#CC(N)C(=O)OCOC | C#CC(N)C(=O)O + COCO | 7.0 |
| dimethylamino | C#CC(N)C(=O)OCN(C)C | C#CC(N)C(=O)O + CN(C)CO | 20.3 |
| ethynyl | C#CCOC(=O)C(N)C#C | C#CC(N)C(=O)O + C#CCO | 13.8 |
| carboxy | C#CC(N)C(=O)OCC(=O)O | C#CC(N)C(=O)O + O=C(O)CO | 6.4 |
| formyl | C#CC(N)C(=O)OCC=O | C#CC(N)C(=O)O + O=CCO | 4.4 |
| hydroxy | C#CC(N)C(=O)OCO | C#CC(N)C(=O)O + OCO | 15.3 |
| H | C#CC(N)C(=O)OC | C#CC(N)C(=O)O + CO | 22.6 |
| nitro | C#CC(N)C(=O)OC[N+](=O)[O-] | C#CC(N)C(=O)O + O=[N+]([O-])CO | -0.5 |
| amino | C#CC(N)C(=O)OCN | C#CC(N)C(=O)O + NCO | 19.4 |
| ethyl | C#CC(N)C(=O)OCCC | C#CC(N)C(=O)O + CCCO | 24.2 |
| benzyl | C#CC(N)C(=O)OCCc1ccccc1 | C#CC(N)C(=O)O + OCCc1ccccc1 | 19.0 |
| cyano | C#CC(N)C(=O)OCC#N | C#CC(N)C(=O)O + N#CCO | 8.8 |
| hydroxymethyl | C#CC(N)C(=O)OCCO | C#CC(N)C(=O)O + OCCO | 17.1 |
| acetamido | C#CC(N)C(=O)OCNC(C)=O | C#CC(N)C(=O)O + CC(=O)NCO | 13.0 |
| carbamoyl | C#CC(N)C(=O)OCC(N)=O | C#CC(N)C(=O)O + NC(=O)CO | 12.0 |